**Computed isomers (isolated molecules, 298.15 K, ±0.2 kcal/mol)**

**C6H8F3NO**

isomer	relative enthalpy (kcal/mol)
OCC/C=C\C=N/C(F)(F)F	5.1
OCC/C=C/C=N\C(F)(F)F	3.2
OCC/C=C\C=N\C(F)(F)F	1.5
OCC/C=C/C=N/C(F)(F)F	0.0

**C13H13NO**

isomer	relative enthalpy (kcal/mol)
C=CC[C@H](O)/C=C\c1ccc(C#N)cc1	1.7
C=CC[C@H](O)/C=C/c1ccc(C#N)cc1	0.0